Calculated reaction energies (isolated molecules, 298.15 K, ±2 kJ/mol)

reaction: type; ΔH (kJ/mol)
CN=NCC(C)=O + hydrogen, [H][H] -> CN=NCC(C)O: hydrogenation of the C=O bond; -72
CN=NCC(C)=O + chlorine, ClCl -> CN=NCC(=O)CCl + hydrogen chloride, Cl: chlorination of a saturated carbon; -102
CN=NCC(C)=O + hydrogen cyanide, C#N -> CN=NCC(C)(O)C#N: addition of hydrogen cyanide to the carbonyl group; -56
CN=NCC(C)=O + methane, C -> acetone, CC(C)=O + CN=NC: exchange of groups with methane; 5
CN=NCC(N)=O + water, O -> CN=NCC(=O)O + ammonia, N: hydrolysis of the C(=O)-N bond; 16
CN=NCC(N)=O + chlorine, ClCl -> CN=NC(Cl)C(N)=O + hydrogen chloride, Cl: chlorination of a saturated carbon; -107
CN=NCC(N)=O + chlorine, ClCl -> NC(=O)CN=NCCl + hydrogen chloride, Cl: chlorination of a saturated carbon; -104
CN=NCC(N)=O + methane, C -> acetamide, CC(N)=O + CN=NC: exchange of groups with methane; 14